Computed positions (bohr), relaxed molecules. Atoms in the order of the SMILES, hydrogens last

CC(=O)NCP(C)C:

atom,x (bohr),y (bohr),z (bohr)
C1,1.963,-0.915,-4.954
C2,1.223,-1.996,-2.421
O3,2.516,-3.564,-1.335
N4,-0.988,-1.119,-1.448
C5,-1.951,-1.973,0.965
P6,-1.410,0.122,3.724
C7,-2.571,3.123,2.416
C8,1.995,0.661,3.403
H9,0.694,0.563,-5.608
H10,3.871,-0.165,-4.812
H11,1.990,-2.443,-6.328
H12,-1.938,0.208,-2.408
H13,-1.043,-3.774,1.375
H14,-3.979,-2.306,0.817
H15,-4.606,3.024,2.116
H16,-2.212,4.627,3.776
H17,-1.636,3.620,0.646
H18,2.500,1.299,1.509
H19,2.573,2.090,4.768
H20,3.012,-1.082,3.803

C#CC[C@@H]1O[C@H]1Oc1ccccc1:

atom,x (bohr),y (bohr),z (bohr)
C1,-1.010,-9.388,1.704
C2,0.455,-7.709,2.167
C3,2.208,-5.633,2.653
C4,2.144,-3.716,0.549
O5,3.334,-1.330,1.105
C6,0.679,-1.409,0.735
O7,-0.234,-0.375,-1.466
C8,-0.644,2.194,-1.424
C9,-2.197,3.144,-3.319
C10,-2.682,5.717,-3.419
C11,-1.634,7.342,-1.635
C12,-0.079,6.369,0.240
C13,0.442,3.791,0.356
H14,-2.297,-10.874,1.304
H15,4.126,-6.365,2.834
H16,1.741,-4.704,4.432
H17,2.526,-4.416,-1.335
H18,-0.431,-0.961,2.399
H19,-3.003,1.849,-4.677
H20,-3.892,6.455,-4.891
H21,-2.019,9.345,-1.715
H22,0.761,7.616,1.623
H23,1.707,3.058,1.781

C[S@@](=O)[C@H]1N[C@H]1C(F)F:

atom,x (bohr),y (bohr),z (bohr)
C1,0.965,-2.382,-3.200
S2,2.533,-2.120,-0.205
O3,3.933,0.313,-0.161
C4,-0.252,-1.647,1.692
N5,0.042,-0.001,3.879
C6,-1.669,0.762,1.827
C7,-1.059,3.017,0.232
F8,-1.932,5.116,1.423
F9,-2.354,2.842,-1.996
H10,2.417,-2.762,-4.603
H11,-0.345,-3.968,-3.104
H12,-0.025,-0.634,-3.623
H13,-1.243,-3.406,2.033
H14,1.705,0.956,3.668
H15,-3.655,0.664,2.312
H16,0.936,3.252,-0.180

C#CC[C@@H]1C[C@H]1C=O:

atom,x (bohr),y (bohr),z (bohr)
C1,-0.936,2.182,-5.058
C2,-0.555,2.616,-2.855
C3,-0.081,3.083,-0.174
C4,0.644,0.733,1.291
C5,2.148,-1.322,0.131
C6,-0.630,-1.766,0.717
C7,-1.227,-3.407,2.890
O8,0.054,-3.526,4.782
H9,-1.271,1.829,-7.004
H10,-1.765,3.925,0.664
H11,1.434,4.473,-0.001
H12,0.969,1.041,3.286
H13,3.465,-2.316,1.330
H14,2.622,-1.166,-1.847
H15,-1.915,-1.818,-0.867
H16,-2.952,-4.563,2.716